# Computed enthalpies of isomers (gas phase, 298.15 K)

## C5H8O2 (±0.007 eV)

isomer: relative enthalpy (eV)
- C=CCO/C=C\O: 0.000
- C=CCO/C=C/O: 0.180

## C7H12OS (±0.018 eV)

- CC(=O)[C@@H]1CCCCS1: 0.000
- C1C[C@@H]2CSCC[C@@H]2O1: 0.358
- C1CS[C@@H]2OCC[C@@H]2C1: 0.430

## C4H8ClN (±0.007 eV)

- C/N=C(\C)CCl: 0.000
- C/N=C(/C)CCl: 0.075

## C13H17NO3 (±0.012 eV)

- COc1ccc(/C=C/C(=O)OCN(C)C)cc1: 0.000
- COc1ccc(/C=C\C(=O)OCN(C)C)cc1: 0.199

## C13H18N2O (±0.011 eV)

- C=CCC/N=C(\Cc1ccc(N)cc1)OC: 0.000
- C=CCC/N=C(/Cc1ccc(N)cc1)OC: 0.164

## C17H26N4O3 (±0.015 eV)

- CC(C)N(C(=O)[C@@H]1CCC[C@H]2NCC[C@@H]3OCC[C@@]321)c1cnno1: 0.000
- CC(C)N(C(=O)[C@@H]1CCC[C@@H]2NCC[C@H]3OCC[C@@]231)c1cnno1: 0.232
- CC(C)N(C(=O)[C@@H]1CCC[C@@H]2NCC[C@@H]3OCC[C@@]231)c1cnno1: 0.514
- CC(C)N(C(=O)[C@@H]1CCC[C@H]2NCC[C@@H]3OCC[C@]321)c1cnno1: 1.006